Electron affinities of radicals (computed, gas phase, 298.15 K, machine-learned potential, ±0.4 kcal/mol)

radical: anion, electron affinity (kcal/mol)
- NCOC(=O)[CH]O: NCOC(=O)[CH-]O, 28.7
- NCOC(=O)C[O]: NCOC(=O)C[O-], 62.2
- N#C[CH]C(=O)OCCl: N#C[CH-]C(=O)OCCl, 71.3